**Star of single atoms of Br and K, K10Br10, computed**

Start (Å):
K -0.97 7.78 0.03
Br -1.75 4.75 -0.02
K -2.81 1.84 0.02
Br -3.74 -1.14 -0.03
K -4.77 -4.05 0.15
Br -5.69 -6.87 0.02
K -2.72 -6.05 0.11
Br -0.20 -4.30 -0.02
K 2.23 -2.53 -0.02
Br 4.60 -0.71 0.06
K 7.14 1.05 -0.05
Br 9.67 2.99 0.06
K 4.61 3.38 0.02
Br 1.47 3.25 0.03
K -4.60 3.27 0.02
Br -7.69 3.24 -0.02
K -7.21 1.07 -0.04
Br 2.73 -6.12 -0.02
K 5.28 -7.90 -0.06
Br 4.63 -4.11 -0.08

Relaxed: K10Br10
Energy released: 421 kcal/mol, ±2%